## Computed tautomers (isolated molecules, 298.15 K, ±0.016 eV)

tautomer A: tautomer B, ΔH (A to B) (eV), ΔG (A to B) (eV), B at equilibrium (%)
- CN(C)CC=CC=CO: CN(C)CC=CCC=O, -0.010, -0.091, 97
- NC(C=CO)CO: NC(CO)CC=O, -0.212, -0.230, >99
- CC(O)=CC(C)S: CC(=O)CC(C)S, -0.423, -0.448, >99
- C=C(O)CC(C)S: CC(=O)CC(C)S, -0.512, -0.532, >99
- OCSC(O)=CCF: O=C(CCF)SCO, -0.796, -0.797, >99
- CC(O)=CC(C)(C)C=O: CC(=O)CC(C)(C)C=O, -0.373, -0.424, >99
- C=C(O)CC(C)(C)C=O: CC(=O)CC(C)(C)C=O, -0.444, -0.495, >99
- CN=NC1=NNON1: CNNc1nnon1, -1.695, -1.697, >99
- CN=NC1=NONN1: CNNc1nnon1, -1.403, -1.414, >99
- CNN=c1nno[nH]1: CNNc1nnon1, -0.677, -0.688, >99
- CP(C)CC=CO: CP(C)CCC=O, -0.283, -0.305, >99
- C=C(O)CC(C)Cl: CC(=O)CC(C)Cl, -0.496, -0.526, >99
- CC(O)=CC(C)Cl: CC(=O)CC(C)Cl, -0.451, -0.489, >99